Relaxed molecules: calculated positions (Å); atoms in the order of the SMILES, hydrogens last

# CC1(C(F)(F)F)OCCO1

17
CC1(C(F)(F)F)OCCO1
C -0.090 1.518 1.155
C 0.216 0.311 0.304
C 1.702 -0.079 0.406
F 2.486 0.945 0.066
F 1.996 -1.099 -0.401
F 2.019 -0.438 1.651
O -0.523 -0.821 0.703
C -1.389 -1.181 -0.372
C -0.685 -0.600 -1.580
O -0.094 0.581 -1.037
H 0.185 1.329 2.188
H -1.159 1.711 1.093
H 0.453 2.385 0.785
H -2.371 -0.728 -0.226
H -1.476 -2.263 -0.390
H 0.083 -1.271 -1.964
H -1.355 -0.298 -2.379

Angles: C1–C2–C3 111°, C1–C2–O7 112°, C1–C2–O10 110°, C3–C2–O7 106°, C3–C2–O10 109°, O7–C2–O10 108°, C2–C3–F4 111°, C2–C3–F5 111°, C2–C3–F6 111°, F4–C3–F5 108°, F4–C3–F6 108°, F5–C3–F6 108°, C2–O7–C8 108°, O7–C8–C9 103°, C8–C9–O10 102°, C2–O10–C9 107°

# C[C@](N)(C#N)Oc1ccccc1

22
C[C@](N)(C#N)Oc1ccccc1
C 2.128 -2.101 0.922
C 0.979 -1.113 1.012
N 1.416 0.094 1.639
C -0.102 -1.711 1.839
N -0.928 -2.210 2.475
O 0.523 -0.976 -0.344
C -0.323 0.059 -0.671
C -1.361 0.509 0.140
C -2.175 1.547 -0.311
C -1.971 2.123 -1.558
C -0.938 1.652 -2.365
C -0.112 0.630 -1.923
H 2.935 -1.640 0.354
H 1.801 -2.998 0.406
H 2.476 -2.351 1.920
H 0.680 0.786 1.690
H 2.194 0.485 1.125
H -1.564 0.051 1.096
H -2.979 1.893 0.322
H -2.609 2.924 -1.898
H -0.771 2.089 -3.340
H 0.697 0.255 -2.533

Angles: C1–C2–N3 110°, C1–C2–C4 109°, C1–C2–O6 104°, N3–C2–C4 109°, N3–C2–O6 116°, C4–C2–O6 109°, C2–C4–N5 178°, C2–O6–C7 119°, O6–C7–C8 124°, O6–C7–C12 115°, C8–C7–C12 120°, C7–C8–C9 119°, C8–C9–C10 121°, C9–C10–C11 119°, C10–C11–C12 120°, C7–C12–C11 120°

# CC(=O)/C=C/C=C/C=C/P(C)C

27
CC(=O)/C=C/C=C/C=C/P(C)C
C 3.096 -3.644 -2.557
C 1.752 -3.625 -3.243
O 1.516 -4.361 -4.184
C 0.711 -2.700 -2.760
C 0.865 -1.854 -1.724
C -0.169 -0.961 -1.260
C -0.006 -0.127 -0.212
C -1.039 0.764 0.268
C -0.887 1.588 1.321
P -2.215 2.681 1.894
C -1.255 4.243 2.037
C -2.222 2.208 3.673
H 3.570 -2.664 -2.614
H 2.985 -3.899 -1.504
H 3.725 -4.381 -3.046
H -0.225 -2.744 -3.303
H 1.809 -1.823 -1.190
H -1.118 -0.978 -1.785
H 0.944 -0.115 0.312
H -1.986 0.754 -0.264
H 0.065 1.593 1.850
H -0.326 4.100 2.591
H -1.022 4.622 1.043
H -1.860 4.989 2.552
H -1.221 2.237 4.106
H -2.627 1.203 3.780
H -2.865 2.894 4.221

Angles: C1–C2–O3 121°, C1–C2–C4 119°, O3–C2–C4 120°, C2–C4–C5 124°, C4–C5–C6 124°, C5–C6–C7 123°, C6–C7–C8 124°, C7–C8–C9 124°, C8–C9–P10 122°, C9–P10–C11 99°, C9–P10–C12 99°, C11–P10–C12 98°

C4=C5 E: C2 and C6 on opposite sides
C6=C7 E: C5 and C8 on opposite sides
C8=C9 E: C7 and P10 on opposite sides

# C=C(C)/C=C/OCC(=C)Oc1ccccc1

32
C=C(C)/C=C/OCC(=C)Oc1ccccc1
C -2.509 3.192 -0.315
C -1.681 2.970 -1.347
C -1.964 3.545 -2.705
C -0.485 2.153 -1.164
C 0.371 1.882 -2.158
O 1.516 1.153 -2.091
C 1.944 0.741 -0.813
C 1.246 -0.487 -0.305
C 0.415 -1.256 -1.001
O 1.631 -0.680 0.999
C 1.132 -1.801 1.641
C 1.777 -3.020 1.493
C 1.297 -4.127 2.186
C 0.185 -4.007 3.014
C -0.449 -2.776 3.151
C 0.022 -1.665 2.459
H -2.307 2.778 0.663
H -3.400 3.793 -0.433
H -2.060 2.757 -3.452
H -1.156 4.204 -3.026
H -2.889 4.117 -2.691
H -0.323 1.749 -0.173
H 0.219 2.238 -3.165
H 3.009 0.529 -0.908
H 1.826 1.549 -0.086
H 0.194 -0.982 -2.020
H -0.049 -2.133 -0.577
H 2.639 -3.091 0.845
H 1.794 -5.080 2.081
H -0.183 -4.867 3.554
H -1.310 -2.679 3.796
H -0.453 -0.699 2.549

Angles: C1–C2–C3 121°, C1–C2–C4 120°, C3–C2–C4 119°, C2–C4–C5 123°, C4–C5–O6 128°, C5–O6–C7 117°, O6–C7–C8 114°, C7–C8–C9 126°, C7–C8–O10 108°, C9–C8–O10 126°, C8–O10–C11 117°, O10–C11–C12 120°, O10–C11–C16 119°, C12–C11–C16 121°, C11–C12–C13 119°, C12–C13–C14 120°, C13–C14–C15 120°, C14–C15–C16 120°, C11–C16–C15 119°

C4=C5 E: C2 and O6 on opposite sides

# CN(C)/C=C/C=C/C=C/N

24
CN(C)/C=C/C=C/C=C/N
C 1.102 3.913 0.840
N 1.549 2.551 0.625
C 2.485 2.405 -0.463
C 0.564 1.584 0.734
C 0.474 0.431 0.037
C -0.553 -0.549 0.306
C -0.684 -1.716 -0.357
C -1.715 -2.692 -0.093
C -1.824 -3.847 -0.772
N -2.853 -4.776 -0.626
H 0.539 4.308 -0.016
H 1.964 4.555 1.014
H 0.462 3.950 1.719
H 1.998 2.477 -1.445
H 3.239 3.186 -0.389
H 2.983 1.440 -0.396
H -0.172 1.799 1.499
H 1.185 0.205 -0.747
H -1.265 -0.314 1.093
H 0.026 -1.952 -1.144
H -2.435 -2.464 0.686
H -1.115 -4.085 -1.555
H -2.575 -5.731 -0.780
H -3.374 -4.683 0.231

Angles: C1–N2–C3 114°, C1–N2–C4 115°, C3–N2–C4 117°, N2–C4–C5 127°, C4–C5–C6 122°, C5–C6–C7 124°, C6–C7–C8 124°, C7–C8–C9 123°, C8–C9–N10 125°

C4=C5 E: N2 and C6 on opposite sides
C6=C7 E: C5 and C8 on opposite sides
C8=C9 E: C7 and N10 on opposite sides

# OCC/C=C(\OC(F)(F)F)C1CC1

24
OCC/C=C(\OC(F)(F)F)C1CC1
O 0.920 -2.668 2.006
C 1.842 -1.761 1.415
C 1.336 -0.355 1.676
C -0.008 -0.128 1.063
C -0.299 0.792 0.148
O 0.714 1.721 -0.179
C 1.115 1.796 -1.458
F 0.253 2.444 -2.244
F 1.316 0.593 -2.003
F 2.259 2.462 -1.486
C -1.600 1.027 -0.507
C -2.655 -0.039 -0.514
C -1.945 0.306 -1.789
H 1.220 -3.562 1.837
H 2.835 -1.879 1.857
H 1.918 -1.933 0.338
H 1.269 -0.215 2.757
H 2.058 0.363 1.291
H -0.811 -0.772 1.389
H -1.946 2.050 -0.441
H -2.419 -0.989 -0.058
H -3.676 0.284 -0.394
H -2.477 0.865 -2.543
H -1.220 -0.402 -2.160

Angles: O1–C2–C3 108°, C2–C3–C4 112°, C3–C4–C5 126°, C4–C5–O6 117°, C4–C5–C11 127°, O6–C5–C11 115°, C5–O6–C7 118°, O6–C7–F8 113°, O6–C7–F9 113°, O6–C7–F10 108°, F8–C7–F9 107°, F8–C7–F10 108°, F9–C7–F10 108°, C5–C11–C12 121°, C5–C11–C13 120°, C12–C11–C13 60°, C11–C12–C13 60°, C11–C13–C12 60°

C4=C5 Z: C3 and O6 on the same side